**Reaction energies (calculated, isolated molecules, 298.15 K, ±0.6 kcal/mol)**

reaction	type	ΔH (kcal/mol)
CCCN(C)C(=O)CC=O + water, O -> CCCN(C)C(=O)CC(O)O	hydration of the carbonyl group	-11.3
CCCN(C)C(=O)CC=O + chlorine, ClCl -> CN(CCCCl)C(=O)CC=O + hydrogen chloride, Cl	chlorination of a saturated carbon	-28.8
CCCN(C)C(=O)CCN + methane, C -> CCCN(C)C(C)=O + ethylamine, CCN	exchange of groups with methane	4.7
CCCN(C)C(=O)CCN + methane, C -> ethane, CC + CCN(C)C(=O)CCN	exchange of groups with methane	3.1